Calculated vibrations (gas phase, harmonic):

**CC(=O)C[C@H](Br)c1nnno1, C5H6BrN3O2**

Frequencies (harmonic, cm-1): 34, 55, 74, 100, 120, 131, 212, 227, 302, 326, 469, 482, 571, 662, 689, 691, 728, 785, 853, 878, 973, 979, 1037, 1056, 1093, 1123, 1167, 1211, 1216, 1308, 1368, 1403, 1430, 1445, 1457, 1474, 1486, 1589, 1774, 3045, 3063, 3112, 3118, 3154, 3168
Zero-point energy: 309 kJ/mol
Entropy at 298.15 K (vibrations below 60 cm^-1 counted as 60): 448.4 J/(mol K)
Rotational constants (GHz): 0.867, 0.686, 0.431

**N#CC[C@H]1NC(=O)[C@@H]1Br, C5H5BrN2O**

Frequencies (harmonic, cm-1): 50, 82, 98, 132, 207, 260, 363, 386, 416, 499, 563, 605, 721, 807, 871, 934, 970, 1027, 1058, 1088, 1168, 1174, 1216, 1247, 1275, 1335, 1386, 1414, 1470, 1881, 2299, 3063, 3090, 3118, 3138, 3617
Zero-point energy: 257 kJ/mol
Entropy at 298.15 K (vibrations below 60 cm^-1 counted as 60): 404.7 J/(mol K)
Rotational constants (GHz): 1.989, 0.614, 0.495

**CP(C)/C(=N\O)c1cccc(N[C@H](Cl)c2ncoc2CCO)c1, C15H19ClN3O3P**

Frequencies (harmonic, cm-1): 17, 21, 27, 31, 46, 52, 71, 92, 112, 123, 141, 150, 167, 174, 189, 206, 219, 228, 235, 248, 267, 291, 298, 304, 357, 363, 367, 401, 429, 463, 472, 482, 525, 544, 577, 587, 614, 634, 639, 647, 672, 681, 695, 710, 722, 757, 794, 812, 846, 854, 865, 872, 885, 898, 900, 923, 950, 959, 962, 977, 988, 1012, 1028, 1045, 1086, 1103, 1117, 1151, 1177, 1187, 1194, 1216, 1224, 1266, 1284, 1295, 1309, 1317, 1334, 1335, 1349, 1354, 1368, 1386, 1397, 1404, 1419, 1462, 1463, 1469, 1472, 1474, 1486, 1512, 1526, 1564, 1567, 1627, 1642, 1658, 1690, 3032, 3035, 3039, 3056, 3102, 3110, 3117, 3119, 3144, 3148, 3171, 3180, 3181, 3196, 3212, 3286, 3582, 3759, 3842
Zero-point energy: 866 kJ/mol
Entropy at 298.15 K (vibrations below 60 cm^-1 counted as 60): 687.5 J/(mol K)
Rotational constants (GHz): 0.462, 0.087, 0.083

**CC(C)[C@H]1NCCC[C@@H]1C(F)F, C9H17F2N**

Frequencies (harmonic, cm-1): 62, 86, 99, 142, 154, 206, 229, 254, 269, 290, 314, 355, 359, 424, 452, 500, 520, 566, 604, 729, 801, 817, 849, 896, 904, 930, 940, 977, 990, 1005, 1037, 1071, 1091, 1110, 1139, 1141, 1166, 1171, 1190, 1210, 1225, 1258, 1284, 1312, 1342, 1351, 1360, 1369, 1383, 1386, 1401, 1406, 1417, 1419, 1427, 1440, 1486, 1490, 1495, 1502, 1504, 1513, 1520, 1527, 2922, 2939, 3028, 3031, 3037, 3038, 3041, 3054, 3083, 3092, 3100, 3105, 3105, 3108, 3111, 3122, 3540
Zero-point energy: 678 kJ/mol
Entropy at 298.15 K (vibrations below 60 cm^-1 counted as 60): 453.0 J/(mol K)
Rotational constants (GHz): 1.026, 0.811, 0.554

**CSC/C(O)=C\NC(C)=O, C6H11NO2S**

Frequencies (harmonic, cm-1): 35, 55, 73, 88, 116, 121, 150, 217, 260, 294, 337, 371, 458, 492, 537, 550, 565, 630, 715, 733, 782, 797, 855, 883, 947, 986, 1017, 1019, 1058, 1151, 1192, 1253, 1276, 1287, 1309, 1369, 1406, 1422, 1452, 1470, 1479, 1480, 1496, 1541, 1750, 1759, 3056, 3057, 3058, 3139, 3150, 3151, 3159, 3167, 3188, 3638, 3642
Zero-point energy: 446 kJ/mol
Entropy at 298.15 K (vibrations below 60 cm^-1 counted as 60): 461.2 J/(mol K)
Rotational constants (GHz): 1.783, 0.726, 0.588

**CCCS[C@]1(N)OC[C@H](N(C)C)O1, C8H18N2O2S**

Frequencies (harmonic, cm-1): 38, 72, 78, 99, 124, 144, 186, 213, 223, 234, 243, 254, 267, 304, 309, 334, 388, 410, 443, 462, 492, 578, 622, 729, 752, 757, 812, 834, 851, 881, 915, 933, 969, 994, 1050, 1057, 1060, 1077, 1080, 1097, 1121, 1123, 1136, 1190, 1192, 1230, 1250, 1256, 1268, 1273, 1327, 1335, 1358, 1372, 1381, 1415, 1434, 1444, 1469, 1480, 1489, 1500, 1504, 1505, 1510, 1517, 1524, 1537, 1637, 2987, 3014, 3032, 3047, 3055, 3077, 3082, 3086, 3089, 3092, 3103, 3114, 3117, 3126, 3130, 3147, 3506, 3602
Zero-point energy: 709 kJ/mol
Entropy at 298.15 K (vibrations below 60 cm^-1 counted as 60): 504.7 J/(mol K)
Rotational constants (GHz): 0.778, 0.658, 0.428